## Calculated tautomeric equilibria (isolated molecules, 298.15 K, from a machine-learned potential, ±1.7 kJ/mol)

| tautomer A | tautomer B | ΔH (A to B) (kJ/mol) | ΔG (A to B) (kJ/mol) | B at equilibrium (%) |
| --- | --- | --- | --- | --- |
| CC(C[Si](C)(C)C)OC(=O)CN(C)C | CC(C[Si](C)(C)C)OC(O)=CN(C)C | 88 | 90 | <1 |
| CCCC=NCC(=O)O | CCCC=NC=C(O)O | 67 | 67 | <1 |
| CS(=O)(=O)CC(Br)CC=O | CS(=O)(=O)CC(Br)C=CO | 21 | 22 | <1 |
| CC(=O)c1cccc(C(=O)OCC#N)c1 | C=C(O)c1cccc(C(=O)OCC#N)c1 | 51 | 53 | <1 |
| C=CCC(=S)c1ccc(F)cc1 | CC=CC(=S)c1ccc(F)cc1 | -23 | -24 | >99 |
| O=Cc1ncn[nH]1 | OC=C1N=CN=N1 | 97 | 98 | <1 |
| O=Cc1ncn[nH]1 | O=CC1N=CN=N1 | 141 | 138 | <1 |
| O=Cc1ncn[nH]1 | O=Cc1nc[nH]n1 | 11 | 11 | 1 |
| O=Cc1ncn[nH]1 | O=Cc1nnc[nH]1 | 18 | 18 | <1 |